**Electron affinities of radicals (calculated, isolated molecules, 298.15 K, ±2 kJ/mol)**

radical	anion	electron affinity (kJ/mol)
CS(=O)(=O)C1CC(C[NH])OC1=O	CS(=O)(=O)C1CC(C[NH-])OC1=O	154
CS(=O)(=O)C1CC(C[NH])C(=O)O1	CS(=O)(=O)C1CC(C[NH-])C(=O)O1	176
CS(=O)(=O)[C]1CC(CN)C(=O)O1	CS(=O)(=O)[C-]1CC(CN)C(=O)O1	218
CS(=O)(=O)C1C[C](C=O)OC1=O	CS(=O)(=O)C1C[C-](C=O)OC1=O	221
CS(=O)(=O)C1C[C](CN)C(=O)O1	CS(=O)(=O)C1C[C-](CN)C(=O)O1	228
[CH2]S(=O)(=O)C1CC(CN)OC1=O	[CH2-]S(=O)(=O)C1CC(CN)OC1=O	250
[CH2]S(=O)(=O)C1CC(CN)C(=O)O1	[CH2-]S(=O)(=O)C1CC(CN)C(=O)O1	256
[CH2]S(=O)(=O)C1CC(C=O)OC1=O	[CH2-]S(=O)(=O)C1CC(C=O)OC1=O	280
CS(=O)(=O)[C]1CC(CN)OC1=O	CS(=O)(=O)[C-]1CC(CN)OC1=O	293
CS(=O)(=O)[C]1CC(C=O)OC1=O	CS(=O)(=O)[C-]1CC(C=O)OC1=O	325